Calculated electron affinities of radicals (isolated molecules, 298.15 K, machine-learned potential, ±2 kJ/mol)

| radical | anion | electron affinity (kJ/mol) |
| --- | --- | --- |
| CC(=O)O[C](O)C(=O)OCC(=O)O | CC(=O)O[C-](O)C(=O)OCC(=O)O | 230 |
| CC(=O)OC(O)C(=O)O[CH]C(=O)O | CC(=O)OC(O)C(=O)O[CH-]C(=O)O | 235 |
| Cc1nn[nH]c1C[O] | Cc1nn[nH]c1C[O-] | 270 |
| [CH2]C(=O)OC(O)C(=O)OCC(=O)O | [CH2-]C(=O)OC(O)C(=O)OCC(=O)O | 284 |
| CC1=C(CO)[N]N=N1 | Cc1nn[n-]c1CO | 331 |
| CC(C)COc1cccc(C([O])=O)c1 | CC(C)COc1cccc(C(=O)[O-])c1 | 349 |
| [C]#Cc1cc(C#N)ccn1 | [C-]#Cc1cc(C#N)ccn1 | 370 |
| CC(=O)OC(O)C(=O)OCC([O])=O | CC(=O)OC(O)C(=O)OCC(=O)[O-] | 409 |